Isomers (computed, gas phase, 298.15 K):

C15H20ClN5O2S (±1.4 kJ/mol)

| isomer | enthalpy above the lowest of these (kJ/mol) |
| --- | --- |
| CSCOC#C[C@]1(Cl)CC[C@@H](CNc2nnc(C#N)[nH]2)C[C@H](C)O1 | 0 |
| CSCOC#C[C@]1(Cl)CC[C@H](CNc2nnc(C#N)[nH]2)C[C@@H](C)O1 | 1 |
| CSCOC#C[C@]1(Cl)CC[C@H](CNc2nnc(C#N)[nH]2)C[C@H](C)O1 | 6 |
| CSCOC#C[C@]1(Cl)CC[C@@H](CNc2nnc(C#N)[nH]2)C[C@@H](C)O1 | 8 |

C11H12N2O5 (±1.2 kJ/mol)

| isomer | enthalpy above the lowest of these (kJ/mol) |
| --- | --- |
| O=C(O)[C@H]1COC[C@@H](C(=O)Oc2ccnnc2)C1 | 0 |
| O=C(O)[C@H]1COC[C@H](C(=O)Oc2ccnnc2)C1 | 0 |

C10H10F2O2 (±1 kJ/mol)

| isomer | enthalpy above the lowest of these (kJ/mol) |
| --- | --- |
| C=C[C@H](O/C=C\c1ccco1)C(F)F | 0 |
| C=C[C@H](O/C=C/c1ccco1)C(F)F | 6 |

C5H9BO5 (±0.9 kJ/mol)

| isomer | enthalpy above the lowest of these (kJ/mol) |
| --- | --- |
| CO[C@H](O)/C=C/C(=O)B(O)O | 0 |
| CO[C@H](O)/C=C\C(=O)B(O)O | 10 |

C6H9F2NO2 (±0.9 kJ/mol)

| isomer | enthalpy above the lowest of these (kJ/mol) |
| --- | --- |
| N#CCC[C@H](O)[C@@H](O)C(F)F | 0 |
| N#CCC[C@H](O)[C@H](O)C(F)F | 8 |

C11H19BFN5O3S (±1.3 kJ/mol)

| isomer | enthalpy above the lowest of these (kJ/mol) |
| --- | --- |
| CCn1nnc(NC(=O)N[C@H]2CSC[C@@H](B(O)OC)C2)c1F | 0 |
| CCn1nnc(NC(=O)N[C@H]2CSC[C@H](B(O)OC)C2)c1F | 5 |

C15H16N6O (±1.3 kJ/mol)

| isomer | enthalpy above the lowest of these (kJ/mol) |
| --- | --- |
| NNc1ccccc1CC/C(=N\O)c1ccc2n[nH]nc2c1 | 0 |
| NNc1ccccc1CC/C(=N/O)c1ccc2n[nH]nc2c1 | 14 |

C6H9ClO4 (±2 kJ/mol)

| isomer | enthalpy above the lowest of these (kJ/mol) |
| --- | --- |
| CC(=O)OC[C@H](Cl)OC(C)=O | 0 |
| COC(=O)[C@H](CCl)OC(C)=O | 22 |
| CC(=O)OCC(=O)[C@H](O)CCl | 54 |